Geometry (calculated, gas phase, Å, at the energy minimum):

38
C12H20N3O2P
C -0.21 1.53 -1.82
H -0.41 -3.73 2.17
H 3.69 -1.55 1.64
H 4.06 2.48 1.20
C 0.77 0.26 0.12
H -2.02 2.33 0.18
C -2.69 -3.42 0.38
C -0.92 -2.81 2.47
H -1.67 -3.04 3.22
H -0.19 -2.14 2.91
H -2.12 1.38 -2.41
C -0.46 0.96 -0.42
H 0.06 -3.04 -0.24
H 0.33 0.79 -3.51
N 1.83 -1.78 0.80
C 1.94 0.94 0.52
N -1.43 2.13 -2.32
H -1.29 1.42 1.50
H 0.54 2.31 -1.83
C -1.08 1.95 0.57
H 1.34 2.96 -0.08
H -1.36 3.43 -3.69
O 0.22 0.44 -2.62
N 2.98 0.28 1.06
H -0.44 2.79 0.80
C 2.13 2.39 0.37
C 2.86 -1.03 1.19
H -2.06 -4.30 0.27
H -0.72 -1.73 -1.15
H -1.21 0.18 -0.57
H -3.51 -3.65 1.06
H -3.11 -3.16 -0.59
C 0.80 -1.14 0.26
C -0.33 -2.03 -0.17
P -1.74 -1.99 1.04
C 3.25 3.02 0.75
H 3.35 4.09 0.61
O -1.17 2.49 -3.69

Structure: C=Cc1ncnc(CP(C)C)c1[C@@H](C)[C@@H](O)NO

38
C12H20N3O2P
N 2.28 -0.07 1.14
C 2.83 -2.46 -1.19
H 1.08 0.82 -1.72
H -0.94 0.06 4.74
H -0.76 0.20 -1.28
H -2.82 1.37 0.58
H -2.86 -1.01 -1.05
H -2.78 0.18 4.49
H -0.57 2.66 -0.69
O -2.72 1.52 -1.47
C -2.08 -1.11 -0.30
H -2.54 -1.31 0.66
C 1.97 -0.13 2.43
H -3.23 2.33 -1.45
H 2.37 -2.05 -4.17
N 0.76 -0.07 2.96
C -0.28 0.03 2.11
H 2.71 0.39 -1.19
H 3.77 -1.90 -1.25
O -2.07 3.72 -0.06
C -1.60 0.12 2.74
C -2.07 1.42 -0.22
H 2.95 -3.42 -1.67
C -0.08 0.08 0.72
H 3.22 -0.67 -3.45
H 2.60 -2.63 -0.14
H -2.47 0.17 2.10
C 1.25 0.05 0.29
C 2.25 -1.14 -3.59
C 1.66 0.10 -1.16
C -1.21 0.15 -0.29
H -1.46 -1.97 -0.57
H -1.99 4.14 0.80
H 2.80 -0.23 3.12
N -1.23 2.56 0.07
H 1.61 -0.46 -4.15
C -1.78 0.12 4.07
P 1.45 -1.55 -1.99

Structure: C=Cc1ncnc(CP(C)C)c1[C@@H](C)[C@H](O)NO

22
C7H9FN4O
H -2.86 -1.21 0.36
C 2.82 3.12 0.08
C -2.17 -1.96 -0.04
N 0.78 0.15 0.32
H -2.34 -2.90 0.47
C -0.42 -0.28 -0.07
H -0.15 -3.43 0.74
H -1.56 2.27 -1.68
N -1.30 0.43 -0.81
C 0.04 -2.39 1.02
H 3.00 1.19 0.92
C 2.40 1.89 0.36
O -2.38 -2.17 -1.40
H 3.80 3.46 0.40
H 2.20 3.81 -0.48
H 1.07 -2.12 0.87
N -0.81 -1.54 0.27
N 0.28 2.21 -0.76
F -0.24 -2.29 2.38
C -0.88 1.66 -1.10
H -2.37 -1.29 -1.80
C 1.08 1.39 -0.05

Structure: C=Cc1ncnc(N(CO)CF)n1